## Tautomers, computed (gas phase, 298.15 K, ±1.7 kJ/mol)

tautomer A	tautomer B	ΔH (A to B) (kJ/mol)	ΔG (A to B) (kJ/mol)	B at equilibrium (%)
COC(CC=O)C(=O)O	COC(C=CO)C(=O)O	38.3	37.3	<1
COC(CC=O)C(=O)O	COC(CC=O)=C(O)O	99.1	100.6	<1
COC(CC=O)C(=O)O	COC(C=CO)=C(O)O	114.9	116.9	<1
COC(CCN)C(=O)O	COC(CCN)=C(O)O	89.8	87.4	<1